## Bond lengths and angles (calculated, gas phase, atoms numbered as in the SMILES, hydrogens last)

### C#CC[SiH2]OC[C@H]1CO1

| bond | length (Å) |
| --- | --- |
| C1#C2 | 1.207 |
| C2-C3 | 1.456 |
| C3-Si4 | 1.875 |
| Si4-O5 | 1.644 |
| O5-C6 | 1.413 |
| C6-C7 | 1.496 |
| C7-C8 | 1.460 |
| C8-O9 | 1.430 |
| O9-C7 | 1.432 |

| angle | value (degrees) |
| --- | --- |
| C1-C2-C3 | 175.6 |
| C2-C3-Si4 | 108.1 |
| C3-Si4-O5 | 112.9 |
| Si4-O5-C6 | 123.9 |
| O5-C6-C7 | 111.3 |
| C6-C7-C8 | 120.7 |
| C6-C7-O9 | 115.2 |
| C8-C7-O9 | 59.3 |
| C7-C8-O9 | 59.4 |
| C8-O9-C7 | 61.4 |

### CP(C)ONc1c[nH]c([N+](=O)[O-])n1

| bond | length (Å) |
| --- | --- |
| C1-P2 | 1.826 |
| P2-C3 | 1.825 |
| P2-O4 | 1.668 |
| O4-N5 | 1.435 |
| N5-C6 | 1.401 |
| C6:C7 | 1.377 |
| C7:N8 | 1.374 |
| N8:C9 | 1.344 |
| C9-N10 | 1.438 |
| N10=O11 | 1.214 |
| N10-O12 | 1.231 |
| C9:N13 | 1.307 |
| N13:C6 | 1.361 |

| angle | value (degrees) |
| --- | --- |
| C1-P2-C3 | 98.7 |
| C1-P2-O4 | 102.1 |
| C3-P2-O4 | 102.0 |
| P2-O4-N5 | 115.2 |
| O4-N5-C6 | 108.3 |
| N5-C6-C7 | 128.8 |
| N5-C6-N13 | 119.5 |
| C7-C6-N13 | 111.7 |
| C6-C7-N8 | 104.4 |
| C7-N8-C9 | 106.4 |
| N8-C9-N10 | 119.9 |
| N8-C9-N13 | 114.0 |
| N10-C9-N13 | 126.1 |
| C9-N10-O11 | 118.3 |

### CP(C)/C=N/OC(=O)CC(F)F

| bond | length (Å) |
| --- | --- |
| C1-P2 | 1.827 |
| P2-C3 | 1.839 |
| P2-C4 | 1.817 |
| C4=N5 | 1.275 |
| N5-O6 | 1.432 |
| O6-C7 | 1.359 |
| C7=O8 | 1.195 |
| C7-C9 | 1.508 |
| C9-C10 | 1.505 |
| C10-F11 | 1.358 |
| C10-F12 | 1.358 |

| angle | value (degrees) |
| --- | --- |
| C1-P2-C3 | 101.0 |
| C1-P2-C4 | 100.1 |
| C3-P2-C4 | 97.8 |
| P2-C4-N5 | 119.9 |
| C4-N5-O6 | 108.8 |
| N5-O6-C7 | 112.1 |
| O6-C7-O8 | 125.9 |
| O6-C7-C9 | 109.2 |
| O8-C7-C9 | 124.9 |
| C7-C9-C10 | 110.6 |
| C9-C10-F11 | 109.5 |
| C9-C10-F12 | 109.3 |
| F11-C10-F12 | 107.1 |

### CC(=O)CC[C@H](N=O)[C@@H]1CO1

| bond | length (Å) |
| --- | --- |
| C1-C2 | 1.504 |
| C2=O3 | 1.212 |
| C2-C4 | 1.515 |
| C4-C5 | 1.518 |
| C5-C6 | 1.532 |
| C6-N7 | 1.483 |
| N7=O8 | 1.211 |
| C6-C9 | 1.505 |
| C9-C10 | 1.462 |
| C10-O11 | 1.432 |
| O11-C9 | 1.424 |

| angle | value (degrees) |
| --- | --- |
| C1-C2-O3 | 122.1 |
| C1-C2-C4 | 116.3 |
| O3-C2-C4 | 121.7 |
| C2-C4-C5 | 113.4 |
| C4-C5-C6 | 113.7 |
| C5-C6-N7 | 107.3 |
| C5-C6-C9 | 110.2 |
| N7-C6-C9 | 110.1 |
| C6-N7-O8 | 112.7 |
| C6-C9-C10 | 123.6 |
| C6-C9-O11 | 116.6 |
| C10-C9-O11 | 59.5 |
| C9-C10-O11 | 59.0 |
| C10-O11-C9 | 61.6 |

### C=C[C@H]1CO[C@H](O)C1

| bond | length (Å) |
| --- | --- |
| C1=C2 | 1.332 |
| C2-C3 | 1.492 |
| C3-C4 | 1.534 |
| C4-O5 | 1.434 |
| O5-C6 | 1.405 |
| C6-O7 | 1.409 |
| C6-C8 | 1.512 |
| C8-C3 | 1.533 |

| angle | value (degrees) |
| --- | --- |
| C1-C2-C3 | 124.5 |
| C2-C3-C4 | 113.1 |
| C2-C3-C8 | 114.3 |
| C4-C3-C8 | 101.3 |
| C3-C4-O5 | 107.1 |
| C4-O5-C6 | 109.4 |
| O5-C6-O7 | 111.6 |
| O5-C6-C8 | 105.5 |
| O7-C6-C8 | 107.6 |
| C6-C8-C3 | 101.4 |

### C=C[C@H]1CO[C@@H](O)C1

| bond | length (Å) |
| --- | --- |
| C1=C2 | 1.332 |
| C2-C3 | 1.492 |
| C3-C4 | 1.528 |
| C4-O5 | 1.424 |
| O5-C6 | 1.407 |
| C6-O7 | 1.409 |
| C6-C8 | 1.530 |
| C8-C3 | 1.541 |

| angle | value (degrees) |
| --- | --- |
| C1-C2-C3 | 124.7 |
| C2-C3-C4 | 113.5 |
| C2-C3-C8 | 114.1 |
| C4-C3-C8 | 101.4 |
| C3-C4-O5 | 104.2 |
| C4-O5-C6 | 106.5 |
| O5-C6-O7 | 111.4 |
| O5-C6-C8 | 106.7 |
| O7-C6-C8 | 107.5 |
| C6-C8-C3 | 104.5 |